**Conformers (calculated, isolated molecules, atoms numbered as in the SMILES, hydrogens last, ±0.4 kJ/mol)**

**C[Si](C)(C)[C@@H](O)/C=C/Oc1ccccc1**

conformer: shape | ΔE (kJ/mol)
- 1: C1-Si2-C5-O6 -179°; Si2-C5-O6-H26 179°; Si2-C5-C7-C8 -104°; C7-C8-O9-C10 -145°; C8-O9-C10-C11 23° | 0.0
- 2: C1-Si2-C5-O6 175°; Si2-C5-O6-H26 175°; Si2-C5-C7-C8 117°; C7-C8-O9-C10 148°; C8-O9-C10-C11 -29° | 0.3
- 3: C1-Si2-C5-O6 55°; Si2-C5-O6-H26 174°; Si2-C5-C7-C8 119°; C7-C8-O9-C10 151°; C8-O9-C10-C11 -28° | 0.4
- 4: C1-Si2-C5-O6 -65°; Si2-C5-O6-H26 172°; Si2-C5-C7-C8 120°; C7-C8-O9-C10 3°; C8-O9-C10-C11 -99° | 1.5

**C[Si](C)(C)[C@@H](O)/C=C\Oc1ccccc1**

- 1: C1-Si2-C5-O6 55°; Si2-C5-O6-H26 -180°; Si2-C5-C7-C8 98°; C7-C8-O9-C10 152°; C8-O9-C10-C11 -28° | 0.0
- 2: C1-Si2-C5-O6 -62°; Si2-C5-O6-H26 -179°; Si2-C5-C7-C8 99°; C7-C8-O9-C10 149°; C8-O9-C10-C11 -27° | 0.1
- 3: C1-Si2-C5-O6 -63°; Si2-C5-O6-H26 -177°; Si2-C5-C7-C8 95°; C7-C8-O9-C10 -150°; C8-O9-C10-C11 26° | 0.4

**C[Si](C)(C)[C@@H](O)/C=C/[N+](=O)[O-]**

- 1: C1-Si2-C5-O6 -58°; Si2-C5-O6-H22 -175°; Si2-C5-C7-C8 -106°; C7-C8-N9-O10 179° | 0.0
- 2: C1-Si2-C5-O6 57°; Si2-C5-O6-H22 -56°; Si2-C5-C7-C8 -112°; C7-C8-N9-O10 178° | 3.4
- 3: C1-Si2-C5-O6 -175°; Si2-C5-O6-H22 49°; Si2-C5-C7-C8 -118°; C7-C8-N9-O10 177° | 5.9
- 4: C1-Si2-C5-O6 170°; Si2-C5-O6-H22 -51°; Si2-C5-C7-C8 94°; C7-C8-N9-O10 0° | 11.7
- 5: C1-Si2-C5-O6 -65°; Si2-C5-O6-H22 67°; Si2-C5-C7-C8 9°; C7-C8-N9-O10 -1° | 22.7

**C[Si](C)(C)[C@@H](O)/C=C\[N+](=O)[O-]**

- 1: C1-Si2-C5-O6 -56°; Si2-C5-O6-H22 -165°; Si2-C5-C7-C8 91°; C7-C8-N9-O10 -6° | 0.0
- 2: C1-Si2-C5-O6 -63°; Si2-C5-O6-H22 76°; Si2-C5-C7-C8 -98°; C7-C8-N9-O10 18°; hydrogen bond O6-H···O10 1.82 Å | 5.1
- 3: C1-Si2-C5-O6 61°; Si2-C5-O6-H22 -168°; Si2-C5-C7-C8 159°; C7-C8-N9-O10 28°; hydrogen bond O6-H···O10 2.15 Å | 11.9

**C[Si](C)(C)[C@@H](O)/C=C\c1ccc(N)cc1**

- 1: C1-Si2-C5-O6 175°; Si2-C5-O6-H26 177°; Si2-C5-C7-C8 98°; C7-C8-C9-C10 52°; C11-C12-N13-H31 156° | 0.0
- 2: C1-Si2-C5-O6 56°; Si2-C5-O6-H26 179°; Si2-C5-C7-C8 98°; C7-C8-C9-C10 -130°; C11-C12-N13-H31 27° | 0.1
- 3: C1-Si2-C5-O6 58°; Si2-C5-O6-H26 164°; Si2-C5-C7-C8 -113°; C7-C8-C9-C10 40°; C11-C12-N13-H31 -27° | 5.2

**C[Si](C)(C)/C=C/[C@@H](O)C1CC1**

- 1: C1-Si2-C5-C6 0°; C5-C6-C7-O8 -8°; C6-C7-O8-H24 -51°; C6-C7-C9-C10 84° | 0.0
- 2: C1-Si2-C5-C6 2°; C5-C6-C7-O8 -8°; C6-C7-O8-H24 81°; C6-C7-C9-C10 -48° | 0.8
- 3: C1-Si2-C5-C6 121°; C5-C6-C7-O8 135°; C6-C7-O8-H24 81°; C6-C7-C9-C10 -37° | 3.6
- 4: C1-Si2-C5-C6 173°; C5-C6-C7-O8 -6°; C6-C7-O8-H24 -51°; C6-C7-C9-C10 85° | 4.9
- 5: C1-Si2-C5-C6 176°; C5-C6-C7-O8 -7°; C6-C7-O8-H24 -52°; C6-C7-C9-C10 -155° | 6.6